# Electron affinities of radicals (calculated, gas phase, 298.15 K, from a machine-learned potential, ±0.5 kcal/mol)

{"radical": "[CH2]C(=O)NC1CCC(=O)O1", "anion": "[CH2-]C(=O)NC1CCC(=O)O1", "electron_affinity_kcal_per_mol": 47.6}
{"radical": "CC(=O)NC1C[CH]C(=O)O1", "anion": "CC(=O)NC1C[CH-]C(=O)O1", "electron_affinity_kcal_per_mol": 49.0}
{"radical": "[CH2]S(=O)(=O)C(O)S", "anion": "[CH2-]S(=O)(=O)C(O)S", "electron_affinity_kcal_per_mol": 65.1}
{"radical": "CS(=O)(=O)[C](O)S", "anion": "CS(=O)(=O)[C-](O)S", "electron_affinity_kcal_per_mol": 45.3}
{"radical": "CS(=O)(=O)C([O])S", "anion": "CS(=O)(=O)C([O-])S", "electron_affinity_kcal_per_mol": 83.3}
{"radical": "CS(=O)(=O)C(O)[S]", "anion": "CS(=O)(=O)C(O)[S-]", "electron_affinity_kcal_per_mol": 75.2}
{"radical": "[NH]CC1CCN(N)C1", "anion": "[NH-]CC1CCN(N)C1", "electron_affinity_kcal_per_mol": 22.1}
{"radical": "[NH]N1CCC(CN)C1", "anion": "[NH-]N1CCC(CN)C1", "electron_affinity_kcal_per_mol": 5.3}
{"radical": "CC(C)(C)ONC1[C](C(=O)O)CCCC1Cl", "anion": "CC(C)(C)ONC1[C-](C(=O)O)CCCC1Cl", "electron_affinity_kcal_per_mol": 48.5}
{"radical": "CC(C)(C)ONC1C(Cl)CCCC1C([O])=O", "anion": "CC(C)(C)ONC1C(Cl)CCCC1C(=O)[O-]", "electron_affinity_kcal_per_mol": 87.8}